**Isomers (calculated, gas phase, 298.15 K)**

C12H12O3 (±0.2 kcal/mol):

| isomer | ΔH relative to the lowest isomer listed (kcal/mol) |
| --- | --- |
| O=C[C@H](/C=C\[C@@H]1CO1)Oc1ccccc1 | 1.3 |
| O=C[C@H](/C=C/[C@@H]1CO1)Oc1ccccc1 | 0.1 |
| O=C[C@H](/C=C\[C@H]1CO1)Oc1ccccc1 | 1.1 |
| O=C[C@H](/C=C/[C@H]1CO1)Oc1ccccc1 | 0.0 |

C9H16O (±0.2 kcal/mol):

| isomer | ΔH relative to the lowest isomer listed (kcal/mol) |
| --- | --- |
| CC(=O)[C@H]1CCCC[C@@H]1C | 0.0 |
| CC(=O)[C@H]1CCCC[C@H]1C | 1.8 |

C9H12 (±0.19 kcal/mol):

| isomer | ΔH relative to the lowest isomer listed (kcal/mol) |
| --- | --- |
| CC#C[C@@H]1[C@@H]2CCC[C@H]12 | 0.9 |
| CC#C[C@H]1[C@@H]2CCC[C@H]12 | 0.0 |

C10H14N6O (±0.7 kcal/mol):

| isomer | ΔH relative to the lowest isomer listed (kcal/mol) |
| --- | --- |
| Cc1nnn(CN(C)c2cccnn2)c1CO | 53.6 |
| CN(CC(N)=O)c1c[nH]c(Cc2nc[nH]n2)c1 | 5.1 |
| CCC[C@H](C)c1[nH]ncc1/C=N/c1nnno1 | 64.4 |
| C=C(/N=C/[C@H]1NC[C@H]2OCC[C@@H]12)n1ncnn1 | 72.3 |
| CC(=O)N(CN)c1c(N)c(C)nc2n[nH]cc12 | 0.0 |

C14H18O (±0.2 kcal/mol):

| isomer | ΔH relative to the lowest isomer listed (kcal/mol) |
| --- | --- |
| C[C@H]1C[C@@H](Cc2ccccc2)CCC1=O | 0.0 |
| C[C@H]1C[C@H](Cc2ccccc2)CCC1=O | 1.3 |

C9H11NS (±0.2 kcal/mol):

| isomer | ΔH relative to the lowest isomer listed (kcal/mol) |
| --- | --- |
| c1csc([C@H]2N[C@@H]2C2CC2)c1 | 0.0 |
| c1csc([C@H]2N[C@H]2C2CC2)c1 | 0.5 |